## Computed enthalpies of isomers of C11H14N2 (isolated molecules, 298.15 K, ±0.01 eV)

| isomer | enthalpy above the lowest of these (eV) |
| --- | --- |
| c1cnc2c(n1)CC[C@@H]1CCC[C@H]21 | 0.000 |
| c1cnc2c(n1)CC[C@@H]1CCC[C@@H]21 | 0.093 |